**Computed conformers (gas phase, atoms numbered as in the SMILES, hydrogens last, ±0.1 kcal/mol)**

BrCSc1c[nH]nn1:

conformer: shape | energy above the lowest (kcal/mol)
1: Br1-C2-S3-C4 -71°; C2-S3-C4-C5 113° | 0.00
2: Br1-C2-S3-C4 179°; C2-S3-C4-C5 -180° | 2.76

NS(=O)(=O)[C@H]1CCC[C@H](Cl)S[C@@]1(C(F)F)[C@](O)(B(O)O)[C@H]1C[C@H]1F:

1: H25-N1-S2-O3 -154°; N1-S2-C5-C6 -178°; S11-C12-C13-F14 30°; S11-C12-C16-O17 -174°; C12-C16-O17-H36 -103°; hydrogen bond N1-H···O17 2.26 Å; hydrogen bond O17-H···O4 2.05 Å; hydrogen bond O20-H···O4 1.82 Å | 0.00
2: H25-N1-S2-O3 -55°; N1-S2-C5-C6 -172°; S11-C12-C13-F14 146°; S11-C12-C16-O17 -174°; C12-C16-O17-H36 -158°; hydrogen bond N1-H···O17 2.08 Å; hydrogen bond O19-H···O3 1.79 Å | 0.56
3: H25-N1-S2-O3 -3°; N1-S2-C5-C6 63°; S11-C12-C13-F14 -64°; S11-C12-C16-O17 77°; C12-C16-O17-H36 91°; hydrogen bond O17-H···O3 2.13 Å; hydrogen bond O20-H···O17 2.10 Å | 3.69
4: H25-N1-S2-O3 -26°; N1-S2-C5-C6 174°; S11-C12-C13-F14 173°; S11-C12-C16-O17 -178°; C12-C16-O17-H36 79°; hydrogen bond N1-H···O17 2.21 Å; hydrogen bond O20-H···O4 2.14 Å | 4.78

CN(C)c1ccnc(C(F)(F)F)n1:

1: C1-N2-C4-C5 -171°; N7-C8-C9-F10 -155° | 0.00
2: C1-N2-C4-C5 -172°; N7-C8-C9-F10 -85° | 0.03